# Proton affinities (calculated, isolated molecules, 298.15 K, ±0.02 eV)

## C[Si](C)(C)C1CNCN1

ion formed: atom; proton affinity (eV)
C[Si](C)(C)C1CNC[NH2+]1: N; 10.005
C[Si](C)(C)C1C[NH2+]CN1: N; 9.960

## COC(=O)c1ccnc(S(C)(=O)=O)c1

COC(=O)c1cc[nH+]c(S(C)(=O)=O)c1: N; 9.287
COC(=O)c1ccnc(S(C)(=O)=[OH+])c1: O; 8.696
COC(=[OH+])c1ccnc(S(C)(=O)=O)c1: O; 8.258
C[OH+]C(=O)c1ccnc(S(C)(=O)=O)c1: O; 7.377